Conformers (calculated, isolated molecules, atoms numbered as in the SMILES, hydrogens last, from a machine-learned potential, ±0.4 kJ/mol):

**OCC[C@H]1C[C@@H](C(F)F)C1**

| conformer | shape | relative energy (kJ/mol) |
| --- | --- | --- |
| 1 | H11-O1-C2-C3 -179°; O1-C2-C3-C4 63°; C2-C3-C4-C5 68°; C5-C6-C7-F8 -66° | 0.0 |
| 2 | H11-O1-C2-C3 -177°; O1-C2-C3-C4 -62°; C2-C3-C4-C5 74°; C5-C6-C7-F8 172° | 1.9 |
| 3 | H11-O1-C2-C3 179°; O1-C2-C3-C4 180°; C2-C3-C4-C5 68°; C5-C6-C7-F8 51° | 2.7 |
| 4 | H11-O1-C2-C3 -64°; O1-C2-C3-C4 -60°; C2-C3-C4-C5 74°; C5-C6-C7-F8 53° | 2.7 |
| 5 | H11-O1-C2-C3 63°; O1-C2-C3-C4 178°; C2-C3-C4-C5 68°; C5-C6-C7-F8 -69° | 3.9 |

**CC(=O)O[C@@H](CCl)COC(F)(F)F**

| conformer | shape | relative energy (kJ/mol) |
| --- | --- | --- |
| 1 | C1-C2-O4-C5 179°; C2-O4-C5-C6 83°; O4-C5-C6-Cl7 -179°; O4-C5-C8-O9 -67°; C5-C8-O9-C10 178° | 0.0 |
| 2 | C1-C2-O4-C5 -180°; C2-O4-C5-C6 78°; O4-C5-C6-Cl7 59°; O4-C5-C8-O9 178°; C5-C8-O9-C10 -180° | 0.2 |
| 3 | C1-C2-O4-C5 178°; C2-O4-C5-C6 80°; O4-C5-C6-Cl7 63°; O4-C5-C8-O9 71°; C5-C8-O9-C10 -175° | 1.3 |
| 4 | C1-C2-O4-C5 -178°; C2-O4-C5-C6 156°; O4-C5-C6-Cl7 -69°; O4-C5-C8-O9 -67°; C5-C8-O9-C10 174° | 1.8 |
| 5 | C1-C2-O4-C5 -179°; C2-O4-C5-C6 153°; O4-C5-C6-Cl7 63°; O4-C5-C8-O9 -179°; C5-C8-O9-C10 -179° | 2.6 |

**CN(C)[C@@H]1C[N@@]1Cl**

| conformer | shape | relative energy (kJ/mol) |
| --- | --- | --- |
| 1 | C1-N2-C4-C5 149° | 0.0 |
| 2 | C1-N2-C4-C5 27° | 10.1 |

**CN(C)[C@@H]1C[N@]1Cl**

| conformer | shape | relative energy (kJ/mol) |
| --- | --- | --- |
| 1 | C1-N2-C4-C5 156° | 0.0 |
| 2 | C1-N2-C4-C5 3° | 6.2 |

**Oc1cnccc1Br**

| conformer | shape | relative energy (kJ/mol) |
| --- | --- | --- |
| 1 | H9-O1-C2-C3 -180° | 0.0 |
| 2 | H9-O1-C2-C3 1° | 10.9 |

**CC(=O)[C@@H]1CCN(CO)C(=O)C1**

| conformer | shape | relative energy (kJ/mol) |
| --- | --- | --- |
| 1 | C1-C2-C4-C5 177°; C6-N7-C8-O9 92°; N7-C8-O9-H23 70°; hydrogen bond O9-H···O11 2.26 Å | 0.0 |
| 2 | C1-C2-C4-C5 -173°; C6-N7-C8-O9 91°; N7-C8-O9-H23 70°; hydrogen bond O9-H···O11 2.26 Å | 0.2 |
| 3 | C1-C2-C4-C5 42°; C6-N7-C8-O9 92°; N7-C8-O9-H23 70°; hydrogen bond O9-H···O11 2.26 Å | 6.2 |
| 4 | C1-C2-C4-C5 -171°; C6-N7-C8-O9 -95°; N7-C8-O9-H23 -68°; hydrogen bond O9-H···O11 2.22 Å | 6.8 |
| 5 | C1-C2-C4-C5 -162°; C6-N7-C8-O9 -53°; N7-C8-O9-H23 -54°; hydrogen bond O9-H···O3 2.08 Å | 9.2 |